## Calculated bond lengths and angles (isolated molecules, atoms numbered as in the SMILES, hydrogens last)

### O=C1C[C@@H](Cl)N1

bond,length (Å)
O1=C2,1.196
C2-C3,1.537
C3-C4,1.543
C4-Cl5,1.790
C4-N6,1.435
N6-C2,1.380
C3-H7,1.085
C3-H8,1.086
C4-H9,1.084
N6-H10,1.006

angle,value (degrees)
O1-C2-C3,136.6
O1-C2-N6,132.6
C3-C2-N6,90.7
C2-C3-C4,85.2
C3-C4-Cl5,114.4
C3-C4-N6,88.5
Cl5-C4-N6,114.3
C4-N6-C2,95.5

### O=C1C[C@@H](O)N1

bond,length (Å)
O1=C2,1.199
C2-C3,1.534
C3-C4,1.549
C4-O5,1.392
C4-N6,1.459
N6-C2,1.378
C3-H7,1.086
C3-H8,1.087
C4-H9,1.087
O5-H10,0.961
N6-H11,1.007

angle,value (degrees)
O1-C2-C3,136.3
O1-C2-N6,132.4
C3-C2-N6,91.2
C2-C3-C4,85.6
C3-C4-O5,118.7
C3-C4-N6,87.7
O5-C4-N6,115.4
C4-N6-C2,95.1

### O=C1C[C@@H](OC(F)(F)F)N1

bond,length (Å)
O1=C2,1.196
C2-C3,1.538
C3-C4,1.535
C4-O5,1.430
O5-C6,1.341
C6-F7,1.316
C6-F8,1.341
C6-F9,1.337
C4-N10,1.439
N10-C2,1.379
C3-H11,1.085
C3-H12,1.085
C4-H13,1.087
N10-H14,1.006

angle,value (degrees)
O1-C2-C3,136.5
O1-C2-N10,132.8
C3-C2-N10,90.7
C2-C3-C4,85.3
C3-C4-O5,110.6
C3-C4-N10,88.6
O5-C4-N10,114.4
C4-O5-C6,114.8
O5-C6-F7,108.7
O5-C6-F8,112.2
O5-C6-F9,112.4
F7-C6-F8,108.6
F7-C6-F9,108.5
F8-C6-F9,106.4

### O=C1C[C@@H](c2ccc(F)cc2)N1

bond,length (Å)
O1=C2,1.200
C2-C3,1.535
C3-C4,1.558
C4-C5,1.501
C5:C6,1.394
C6:C7,1.389
C7:C8,1.384
C8-F9,1.343
C8:C10,1.382
C10:C11,1.391
C4-N12,1.464
N12-C2,1.372
C11:C5,1.393
C3-H13,1.086
C3-H14,1.086
C4-H15,1.091
C6-H16,1.082
C7-H17,1.080
C10-H18,1.080
C11-H19,1.082
N12-H20,1.007

angle,value (degrees)
O1-C2-C3,136.2
O1-C2-N12,132.6
C3-C2-N12,91.2
C2-C3-C4,85.9
C3-C4-C5,117.1
C3-C4-N12,86.9
C5-C4-N12,116.0
C4-C5-C6,121.1
C4-C5-C11,119.8
C6-C5-C11,119.0
C5-C6-C7,120.8
C6-C7-C8,118.6
C7-C8-F9,118.8
C7-C8-C10,122.3

### O=C1C[C@@H](c2cccs2)N1

bond,length (Å)
O1=C2,1.200
C2-C3,1.535
C3-C4,1.558
C4-C5,1.489
C5:C6,1.367
C6:C7,1.423
C7:C8,1.365
C8:S9,1.713
C4-N10,1.465
N10-C2,1.372
S9:C5,1.722
C3-H11,1.086
C3-H12,1.086
C4-H13,1.091
C6-H14,1.080
C7-H15,1.079
C8-H16,1.077
N10-H17,1.007

angle,value (degrees)
O1-C2-C3,136.2
O1-C2-N10,132.6
C3-C2-N10,91.2
C2-C3-C4,85.9
C3-C4-C5,118.0
C3-C4-N10,86.9
C5-C4-N10,115.6
C4-C5-C6,127.6
C4-C5-S9,121.2
C6-C5-S9,111.1
C5-C6-C7,112.8
C6-C7-C8,112.2
C7-C8-S9,111.9
C8-S9-C5,91.9

### O=C1C[C@@H](c2ccncc2)N1

bond,length (Å)
O1=C2,1.199
C2-C3,1.535
C3-C4,1.558
C4-C5,1.500
C5:C6,1.391
C6:C7,1.389
C7:N8,1.335
N8:C9,1.336
C9:C10,1.389
C4-N11,1.463
N11-C2,1.373
C10:C5,1.391
C3-H12,1.086
C3-H13,1.086
C4-H14,1.090
C6-H15,1.082
C7-H16,1.082
C9-H17,1.082
C10-H18,1.081
N11-H19,1.007

angle,value (degrees)
O1-C2-C3,136.1
O1-C2-N11,132.7
C3-C2-N11,91.2
C2-C3-C4,85.7
C3-C4-C5,116.3
C3-C4-N11,87.0
C5-C4-N11,116.0
C4-C5-C6,120.5
C4-C5-C10,121.9
C6-C5-C10,117.6
C5-C6-C7,119.1
C6-C7-N8,123.8
C7-N8-C9,116.6
N8-C9-C10,124.0